**Tautomeric equilibria, computed (isolated molecules, 298.15 K, ±3 kJ/mol)**

tautomer A: tautomer B; ΔH (A to B) (kJ/mol); ΔG (A to B) (kJ/mol)
- N=C(O)C1C=CC(Cc2ccccc2)=CC1=O: NC(=O)c1ccc(Cc2ccccc2)cc1O; -148; -148
- NC(=O)C1C=CC(Cc2ccccc2)=CC1=O: NC(=O)c1ccc(Cc2ccccc2)cc1O; -97; -95
- NC(=O)C1=CCC(=Cc2ccccc2)CC1=O: NC(=O)c1ccc(Cc2ccccc2)cc1O; -99; -97
- N=C(O)C1=CCC(=Cc2ccccc2)C=C1O: NC(=O)c1ccc(Cc2ccccc2)cc1O; -184; -183
- N=C(O)c1ccc(Cl)cc1Cc1ccccc1: NC(=O)c1ccc(Cl)cc1Cc1ccccc1; -52; -53
- NCC1=CC(CO)C(=O)C=C1: NCc1ccc(O)c(CO)c1; -76; -75
- N=C1C=CC(c2ccccc2)C(S)=C1: Nc1ccc(-c2ccccc2)c(S)c1; -101; -101
- N=C1C=CC(c2ccccc2)=C(S)C1: Nc1ccc(-c2ccccc2)c(S)c1; -106; -104
- NC1=CC(=S)C(c2ccccc2)C=C1: Nc1ccc(-c2ccccc2)c(S)c1; -92; -94
- NC1=CC(=S)C(c2ccccc2)=CC1: Nc1ccc(-c2ccccc2)c(S)c1; -82; -82